# Computed proton affinities (gas phase, 298.15 K, machine-learned potential, ±0.5 kcal/mol)

## CCc1cc(CO)[nH]n1

ion formed,atom,proton affinity (kcal/mol)
CCc1cc(CO)[nH][nH+]1,N,226.0
CCc1cc(C[OH2+])[nH]n1,O,186.0

## CCc1cc(Cl)[nH]n1

ion formed,atom,proton affinity (kcal/mol)
CCc1cc(Cl)[nH][nH+]1,N,215.3

## CCc1cc(F)[nH]n1

ion formed,atom,proton affinity (kcal/mol)
CCc1cc(F)[nH][nH+]1,N,215.2

## CCc1cc(N)n[nH]1

ion formed,atom,proton affinity (kcal/mol)
CCc1cc(N)[nH+][nH]1,N,226.1
CCc1cc([NH3+])n[nH]1,N,214.3

## CCc1cc(NC(C)=O)n[nH]1

ion formed,atom,proton affinity (kcal/mol)
CCc1cc(NC(C)=O)[nH+][nH]1,N,228.7
CCc1cc(NC(C)=[OH+])n[nH]1,O,215.6

## CCc1cc(O)[nH]n1

ion formed,atom,proton affinity (kcal/mol)
CCc1cc(O)[nH][nH+]1,N,222.7
CCc1cc([OH2+])[nH]n1,O,165.2